**Reaction enthalpies from bond strengths (computed, gas phase, 298.15 K, bond dissociation enthalpies in kJ/mol, machine-learned potential, ±2 kJ/mol)**

C#Cc1cccc(NCF)c1 + [H][H] -> CF + C#Cc1cccc(N)c1; broken C-N in C#Cc1cccc(NCF)c1 339.5, H-H in [H][H] 435.4; formed C-H in CF 422.7, N-H in C#Cc1cccc(N)c1 383.2; ΔH 774.9 - 805.9 = -31.0 kJ/mol